Bond strengths (calculated, gas phase, 298.15 K, machine-learned potential, ±2 kJ/mol)

Cc1cnccc1CO

bond  radicals formed                          bond dissociation enthalpy (kJ/mol)
C-H   Cc1cnc[c]c1CO + hydrogen atom, [H]       472
C-H   Cc1cn[c]cc1CO + hydrogen atom, [H]       449
C-H   Cc1[c]nccc1CO + hydrogen atom, [H]       448
O-H   Cc1cnccc1C[O] + hydrogen atom, [H]       439
C-C   methyl radical, [CH3] + OCc1[c]cncc1     434
C-C   Cc1[c]ccnc1 + [CH2]O                     411
C-H   [CH2]c1cnccc1CO + hydrogen atom, [H]     377
C-H   Cc1cnccc1[CH]O + hydrogen atom, [H]      345
C-O   [CH2]c1ccncc1C + hydroxyl radical, [OH]  341

SN1CCC(C2CC2)C1

bond  radicals formed                            bond dissociation enthalpy (kJ/mol)
C-H   SN1CCC(C2[CH]C2)C1 + hydrogen atom, [H]    455
C-H   SN1CCC([C]2CC2)C1 + hydrogen atom, [H]     446
C-H   SN1C[CH]C(C2CC2)C1 + hydrogen atom, [H]    409
C-C   SN1C[CH]CC1 + [CH]1CC1                     403
C-H   SN1CC[C](C2CC2)C1 + hydrogen atom, [H]     395
C-H   SN1[CH]C(C2CC2)CC1 + hydrogen atom, [H]    384
C-H   SN1[CH]CC(C2CC2)C1 + hydrogen atom, [H]    383
S-H   [S]N1CCC(C2CC2)C1 + hydrogen atom, [H]     286
N-S   sulfanyl radical, [SH] + C1CC(C2CC2)C[N]1  250